## Conformers (computed, gas phase, atoms numbered as in the SMILES, hydrogens last, from a machine-learned potential, ±0.4 kJ/mol)

### C#C[C@@H]1CCC(=O)[C@H](S)C1

{"conformer": "1", "shape": "C6-C8-S9-H18 -3°", "delta_e_kj_per_mol": 0.00}
{"conformer": "2", "shape": "C6-C8-S9-H18 179°", "delta_e_kj_per_mol": 4.08}
{"conformer": "3", "shape": "C6-C8-S9-H18 -81°", "delta_e_kj_per_mol": 6.96}
{"conformer": "4", "shape": "C6-C8-S9-H18 22°", "delta_e_kj_per_mol": 14.30}
{"conformer": "5", "shape": "C6-C8-S9-H18 58°", "delta_e_kj_per_mol": 17.68}

### C#C[C@@H]1CCC(=O)[C@@H]([N+](=O)[O-])C1

{"conformer": "1", "shape": "C6-C8-N9-O10 -89°", "delta_e_kj_per_mol": 0.00}
{"conformer": "2", "shape": "C6-C8-N9-O10 158°", "delta_e_kj_per_mol": 4.08}
{"conformer": "3", "shape": "C6-C8-N9-O10 87°", "delta_e_kj_per_mol": 20.91}
{"conformer": "4", "shape": "C6-C8-N9-O10 53°", "delta_e_kj_per_mol": 21.43}
{"conformer": "5", "shape": "C6-C8-N9-O10 -131°", "delta_e_kj_per_mol": 21.51}

### C#C[C@@H]1CCC(=O)[C@@H](c2ccccc2)C1

{"conformer": "1", "shape": "C6-C8-C9-C10 -126°", "delta_e_kj_per_mol": 0.00}
{"conformer": "2", "shape": "C6-C8-C9-C10 144°", "delta_e_kj_per_mol": 16.06}
{"conformer": "3", "shape": "C6-C8-C9-C10 -132°", "delta_e_kj_per_mol": 17.57}
{"conformer": "4", "shape": "C6-C8-C9-C10 105°", "delta_e_kj_per_mol": 19.33}

### C#C[C@@H]1CCC(=O)[C@H](c2ccccc2)C1

{"conformer": "1", "shape": "C6-C8-C9-C10 125°", "delta_e_kj_per_mol": 0.00}
{"conformer": "2", "shape": "C6-C8-C9-C10 130°", "delta_e_kj_per_mol": 15.07}
{"conformer": "3", "shape": "C6-C8-C9-C10 95°", "delta_e_kj_per_mol": 16.40}
{"conformer": "4", "shape": "C6-C8-C9-C10 -54°", "delta_e_kj_per_mol": 19.47}

### C=C[C@@H]1C[C@@H](Br)CCC1=O

{"conformer": "1", "shape": "C1-C2-C3-C4 -109°", "delta_e_kj_per_mol": 0.00}
{"conformer": "2", "shape": "C1-C2-C3-C4 -6°", "delta_e_kj_per_mol": 1.52}
{"conformer": "3", "shape": "C1-C2-C3-C4 -4°", "delta_e_kj_per_mol": 5.67}
{"conformer": "4", "shape": "C1-C2-C3-C4 144°", "delta_e_kj_per_mol": 6.04}
{"conformer": "5", "shape": "C1-C2-C3-C4 -125°", "delta_e_kj_per_mol": 7.13}

### C=C[C@@H]1C[C@H](Br)CCC1=O

{"conformer": "1", "shape": "C1-C2-C3-C4 -110°", "delta_e_kj_per_mol": 0.00}
{"conformer": "2", "shape": "C1-C2-C3-C4 -5°", "delta_e_kj_per_mol": 1.31}
{"conformer": "3", "shape": "C1-C2-C3-C4 152°", "delta_e_kj_per_mol": 8.90}
{"conformer": "4", "shape": "C1-C2-C3-C4 -120°", "delta_e_kj_per_mol": 9.23}